Vibrations, computed (gas phase, harmonic):

**C=Cc1ccc(C2CCC2)[nH]1, C10H13N**

Frequencies (harmonic, cm-1): 37, 89, 91, 107, 175, 228, 272, 378, 389, 468, 486, 546, 583, 654, 672, 722, 730, 782, 794, 854, 863, 880, 914, 938, 947, 983, 996, 1010, 1033, 1038, 1053, 1062, 1127, 1200, 1204, 1242, 1252, 1257, 1265, 1278, 1283, 1302, 1317, 1360, 1442, 1460, 1473, 1485, 1493, 1517, 1542, 1616, 1686, 3054, 3056, 3070, 3076, 3118, 3121, 3136, 3146, 3174, 3241, 3243, 3256, 3674
Zero-point energy: 130.0 kcal/mol
Entropy at 298.15 K (vibrations below 60 cm^-1 counted as 60): 420.1 J/(mol K)
Rotational constants (GHz): 2.225, 0.652, 0.547

**C=Cc1ccc(CC)[nH]1, C8H11N**

Frequencies (harmonic, cm-1): 40, 91, 119, 162, 227, 237, 345, 398, 468, 486, 582, 596, 665, 702, 730, 783, 792, 853, 880, 957, 987, 1010, 1022, 1044, 1058, 1086, 1094, 1201, 1260, 1298, 1303, 1321, 1362, 1415, 1441, 1460, 1470, 1493, 1505, 1509, 1542, 1617, 1687, 3032, 3039, 3091, 3116, 3126, 3148, 3174, 3242, 3243, 3256, 3676
Zero-point energy: 107.9 kcal/mol
Entropy at 298.15 K (vibrations below 60 cm^-1 counted as 60): 393.7 J/(mol K)
Rotational constants (GHz): 3.157, 1.050, 0.830

**C=Cc1ccc(COC)[nH]1, C8H11NO**

Frequencies (harmonic, cm-1): 42, 81, 93, 133, 176, 203, 257, 312, 382, 462, 496, 518, 583, 617, 657, 729, 757, 792, 856, 889, 942, 983, 1008, 1010, 1021, 1056, 1064, 1136, 1186, 1198, 1223, 1268, 1304, 1308, 1322, 1386, 1440, 1461, 1473, 1482, 1497, 1502, 1518, 1539, 1614, 1688, 3004, 3018, 3066, 3085, 3145, 3149, 3176, 3242, 3244, 3257, 3667
Zero-point energy: 111.1 kcal/mol
Entropy at 298.15 K (vibrations below 60 cm^-1 counted as 60): 415.4 J/(mol K)
Rotational constants (GHz): 2.373, 0.839, 0.692

**C=Cc1ccc(O)[nH]1, C6H7NO**

Frequencies (harmonic, cm-1): 95, 182, 185, 221, 329, 404, 426, 495, 582, 616, 647, 711, 722, 743, 830, 874, 982, 1007, 1022, 1048, 1056, 1180, 1217, 1293, 1315, 1320, 1449, 1456, 1534, 1566, 1627, 1689, 3149, 3174, 3245, 3248, 3262, 3685, 3866
Zero-point energy: 75.0 kcal/mol
Entropy at 298.15 K (vibrations below 60 cm^-1 counted as 60): 355.8 J/(mol K)
Rotational constants (GHz): 4.904, 1.459, 1.125

**C=Cc1ccc(Oc2ccccc2)[nH]1, C12H11NO**

Frequencies (harmonic, cm-1): 20, 38, 72, 96, 165, 200, 228, 315, 352, 410, 418, 442, 493, 511, 562, 587, 611, 639, 674, 702, 724, 751, 765, 792, 838, 839, 853, 885, 910, 980, 981, 999, 1009, 1016, 1025, 1045, 1053, 1056, 1100, 1170, 1184, 1201, 1242, 1263, 1313, 1319, 1326, 1355, 1438, 1459, 1473, 1493, 1526, 1541, 1619, 1642, 1653, 1690, 3149, 3176, 3185, 3193, 3203, 3208, 3214, 3245, 3251, 3273, 3677
Zero-point energy: 125.6 kcal/mol
Entropy at 298.15 K (vibrations below 60 cm^-1 counted as 60): 453.4 J/(mol K)
Rotational constants (GHz): 1.604, 0.363, 0.341

**C=Cc1ccc[nH]1, C6H7N**

Frequencies (harmonic, cm-1): 84, 217, 234, 474, 481, 581, 623, 656, 721, 735, 815, 880, 886, 895, 968, 1011, 1038, 1056, 1113, 1145, 1261, 1306, 1325, 1433, 1457, 1478, 1504, 1592, 1688, 3149, 3176, 3244, 3246, 3259, 3277, 3690
Zero-point energy: 72.5 kcal/mol
Entropy at 298.15 K (vibrations below 60 cm^-1 counted as 60): 328.8 J/(mol K)
Rotational constants (GHz): 7.770, 2.043, 1.617